## Calculated electron affinities of radicals (gas phase, 298.15 K, ±2 kJ/mol)

radical	anion	electron affinity (kJ/mol)
[O]c1ncc(C=O)cn1	O=Cc1cnc([O-])nc1	384.8